Conformers, calculated (isolated molecules, atoms numbered as in the SMILES, hydrogens last, ±0.4 kJ/mol):

COC(=O)[C@H](Br)CCN

| conformer | shape | energy above the lowest (kJ/mol) |
| --- | --- | --- |
| 1 | C1-O2-C3-O4 -3°; O2-C3-C5-Br6 -82°; C3-C5-C7-C8 -67°; C5-C7-C8-N9 -60°; C7-C8-N9-H18 -71° | 0.00 |
| 2 | C1-O2-C3-O4 -3°; O2-C3-C5-Br6 -80°; C3-C5-C7-C8 -172°; C5-C7-C8-N9 61°; C7-C8-N9-H18 -166° | 0.26 |
| 3 | C1-O2-C3-O4 3°; O2-C3-C5-Br6 81°; C3-C5-C7-C8 -64°; C5-C7-C8-N9 -63°; C7-C8-N9-H18 -73° | 4.83 |
| 4 | C1-O2-C3-O4 -4°; O2-C3-C5-Br6 -82°; C3-C5-C7-C8 179°; C5-C7-C8-N9 56°; C7-C8-N9-H18 51° | 5.35 |
| 5 | C1-O2-C3-O4 -3°; O2-C3-C5-Br6 60°; C3-C5-C7-C8 -69°; C5-C7-C8-N9 65°; C7-C8-N9-H18 158° | 6.14 |

CC(C)C/C(O)=C/c1ccccc1

| conformer | shape | energy above the lowest (kJ/mol) |
| --- | --- | --- |
| 1 | C1-C2-C4-C5 178°; C2-C4-C5-O6 -60°; C4-C5-O6-H23 -174°; C5-C7-C8-C9 -138° | 0.00 |
| 2 | C1-C2-C4-C5 -175°; C2-C4-C5-O6 -88°; C4-C5-O6-H23 -175°; C5-C7-C8-C9 -139° | 5.16 |
| 3 | C1-C2-C4-C5 -67°; C2-C4-C5-O6 76°; C4-C5-O6-H23 -174°; C5-C7-C8-C9 44° | 6.54 |
| 4 | C1-C2-C4-C5 -67°; C2-C4-C5-O6 -82°; C4-C5-O6-H23 174°; C5-C7-C8-C9 -44° | 6.55 |
| 5 | C1-C2-C4-C5 179°; C2-C4-C5-O6 -62°; C4-C5-O6-H23 -1°; C5-C7-C8-C9 -1° | 6.58 |

CC(C)C/C(O)=C\c1ccccc1

| conformer | shape | energy above the lowest (kJ/mol) |
| --- | --- | --- |
| 1 | C1-C2-C4-C5 -177°; C2-C4-C5-O6 55°; C4-C5-O6-H23 180°; C5-C7-C8-C9 137° | 0.00 |
| 2 | C1-C2-C4-C5 -62°; C2-C4-C5-O6 -60°; C4-C5-O6-H23 -180°; C5-C7-C8-C9 -133° | 0.06 |
| 3 | C1-C2-C4-C5 176°; C2-C4-C5-O6 101°; C4-C5-O6-H23 -178°; C5-C7-C8-C9 126° | 5.54 |
| 4 | C1-C2-C4-C5 -59°; C2-C4-C5-O6 84°; C4-C5-O6-H23 -179°; C5-C7-C8-C9 -53° | 6.74 |
| 5 | C1-C2-C4-C5 -176°; C2-C4-C5-O6 -89°; C4-C5-O6-H23 179°; C5-C7-C8-C9 -91° | 8.13 |

CC#C/C=C\C=N\OC(C)=O

| conformer | shape | energy above the lowest (kJ/mol) |
| --- | --- | --- |
| 1 | C4-C5-C6-N7 -180°; C6-N7-O8-C9 180°; N7-O8-C9-C10 0° | 0.00 |
| 2 | C4-C5-C6-N7 180°; C6-N7-O8-C9 180°; N7-O8-C9-C10 0° | 0.02 |
| 3 | C4-C5-C6-N7 180°; C6-N7-O8-C9 -180°; N7-O8-C9-C10 -180° | 1.23 |
| 4 | C4-C5-C6-N7 -180°; C6-N7-O8-C9 -180°; N7-O8-C9-C10 -180° | 1.23 |
| 5 | C4-C5-C6-N7 179°; C6-N7-O8-C9 176°; N7-O8-C9-C10 176° | 1.38 |

CC(=O)O[C@H]1CC[C@H]1c1ccncc1

| conformer | shape | energy above the lowest (kJ/mol) |
| --- | --- | --- |
| 1 | C1-C2-O4-C5 176°; C2-O4-C5-C6 -178°; C7-C8-C9-C10 -166° | 0.00 |
| 2 | C1-C2-O4-C5 176°; C2-O4-C5-C6 161°; C7-C8-C9-C10 168° | 6.20 |
| 3 | C1-C2-O4-C5 -179°; C2-O4-C5-C6 77°; C7-C8-C9-C10 -168° | 8.84 |
| 4 | C1-C2-O4-C5 -179°; C2-O4-C5-C6 75°; C7-C8-C9-C10 19° | 8.95 |
| 5 | C1-C2-O4-C5 179°; C2-O4-C5-C6 83°; C7-C8-C9-C10 38° | 10.50 |

CC(=O)O[C@H]1CC[C@@H]1c1ccncc1

| conformer | shape | energy above the lowest (kJ/mol) |
| --- | --- | --- |
| 1 | C1-C2-O4-C5 -180°; C2-O4-C5-C6 74°; C7-C8-C9-C10 32° | 0.00 |
| 2 | C1-C2-O4-C5 180°; C2-O4-C5-C6 145°; C7-C8-C9-C10 64° | 0.27 |
| 3 | C1-C2-O4-C5 -180°; C2-O4-C5-C6 75°; C7-C8-C9-C10 130° | 0.39 |
| 4 | C1-C2-O4-C5 -179°; C2-O4-C5-C6 172°; C7-C8-C9-C10 128° | 2.10 |